Computed proton affinities (gas phase, 298.15 K, ±0.5 kcal/mol)

**CC1CCNCCS1**

ion formed,atom,proton affinity (kcal/mol)
CC1CC[NH2+]CCS1,N,228.7
CC1CCNCC[SH+]1,S,210.8

**CP(C)(=O)CS**

ion formed,atom,proton affinity (kcal/mol)
CP(C)(=[OH+])CS,O,217.9

**C#CCC(N)S**

ion formed,atom,proton affinity (kcal/mol)
C#CCC([NH3+])S,N,214.5

**O=C(F)CC(F)F**

ion formed,atom,proton affinity (kcal/mol)
[OH+]=C(F)CC(F)F,O,169.9

**CC(=O)c1cncs1**

ion formed,atom,proton affinity (kcal/mol)
CC(=O)c1c[nH+]cs1,N,212.7

**COC1CC(CN)CO1**

ion formed,atom,proton affinity (kcal/mol)
COC1CC(C[NH3+])CO1,N,230.7

**C#CC1CCCCC1N**

ion formed,atom,proton affinity (kcal/mol)
C#CC1CCCCC1[NH3+],N,224.0

**ON=CC1CCNC1**

ion formed,atom,proton affinity (kcal/mol)
ON=CC1CC[NH2+]C1,N,231.3